Computed tautomeric equilibria (gas phase, 298.15 K, ±0.5 kcal/mol)

tautomer A: tautomer B; ΔH (A to B) (kcal/mol); ΔG (A to B) (kcal/mol)
OC(=CC(F)(F)F)NCCl: O=C(CC(F)(F)F)NCCl; -18.8; -19.2
OC(CC(F)(F)F)=NCCl: O=C(CC(F)(F)F)NCCl; -13.7; -14.2